# Geometry (computed, gas phase, Å, at the energy minimum)

29
C14H14O
H 1.2598 -0.6333 0.3161
C -1.1810 -3.1284 3.3947
C 3.6178 5.1605 -0.8960
C -0.6358 -0.2188 -1.6018
C 2.0710 3.0751 -1.3207
H -1.9343 -3.9103 3.3168
C 0.3054 -1.0821 0.5548
H 1.4003 0.4716 -1.5690
C -1.9913 -1.5233 0.0452
C -2.1164 -2.2340 1.2306
C 2.9013 4.2053 -1.0794
H -2.0404 -1.3585 -2.6982
C -1.0341 -2.3871 2.0965
C 1.0106 2.8257 -0.5332
H -1.2470 0.0432 -3.6025
H -0.2400 -3.5873 3.6923
H -2.8543 -1.3959 -0.5937
C -1.3517 -0.5262 -2.6898
O 0.1414 1.8064 -0.6372
H 0.7612 3.4712 0.2964
H 2.3225 2.4393 -2.1565
C -0.7732 -0.9456 -0.3219
H 4.2435 6.0011 -0.7296
H 1.0320 -1.8978 2.3942
H 0.3278 1.3757 -2.6503
H -1.4867 -2.4526 4.1946
H -3.0729 -2.6679 1.4926
C 0.3876 0.8725 -1.6831
C 0.1768 -1.7983 1.7381

Structure: C#C/C=C/OCC(=C)c1ccc(C)cc1

23
C11H10O2
C -0.7003 1.5165 1.5606
O -0.7144 0.3548 0.8833
H -1.0148 -0.1854 -4.3273
C -0.5692 -2.1133 -3.4310
H -0.6967 -2.8929 -4.1586
C -0.3901 -0.2943 -2.1655
H 0.0318 5.3235 3.9229
C -0.7130 -0.7667 -3.4749
C 0.3478 -1.5576 -0.0472
C 0.2166 3.3572 2.8064
H 0.9432 -0.5403 1.7298
H 1.3547 1.6982 2.0584
H 1.2389 0.3721 0.2336
H -0.4130 0.7201 -1.8094
H -1.6899 1.9452 1.6239
C 0.5939 -2.7548 0.4996
C 0.5429 -0.3018 0.7427
C -0.0711 -1.3943 -1.4265
H 0.9106 -2.8321 1.5293
O -0.1787 -2.5165 -2.1940
C 0.1212 4.4046 3.4005
H 0.4863 -3.6646 -0.0713
C 0.3635 2.1223 2.1148

Structure: C#C/C=C/OCC(=C)c1ccco1

23
C11H10OS
C -1.0281 -0.0783 0.1595
C 3.0289 0.5149 1.7157
S 1.2694 1.8058 3.0433
C -1.2906 -1.4308 -2.2711
C -1.3882 -2.0802 -3.5336
C -1.6549 1.4905 1.9399
H -1.7502 -1.9169 -1.4237
H -1.5654 -3.1536 -5.5249
C 1.7856 0.2544 1.0818
C 0.7271 0.8855 1.6877
H -0.1982 0.2279 -3.0084
H 1.6782 -0.3578 0.1998
C -0.6499 -0.2553 -2.1543
H 3.6679 1.7039 3.4528
H -0.6166 -1.0800 0.3170
C -1.4838 -2.6541 -4.5923
H 3.9728 0.1109 1.3856
H -1.4499 2.1329 2.7854
C 2.8977 1.3422 2.7932
C -0.6822 0.8230 1.3061
H -2.6827 1.4030 1.6194
O -0.4749 0.4691 -1.0348
H -2.1119 -0.1568 0.0564

Structure: C#C/C=C/OCC(=C)c1cccs1